# Computed heats of reaction (isolated molecules, 298.15 K, from a machine-learned potential, ±3 kJ/mol)

reaction: heat of reaction (kJ/mol); Gibbs energy of reaction (kJ/mol)
OC(Cc1ccc(Cl)cc1)C(Cl)C1CC1 → OC(=CC1CC1)Cc1ccc(Cl)cc1 + Cl: 46.6; -1.2